Calculated conformers (gas phase, atoms numbered as in the SMILES, hydrogens last, machine-learned potential, ±0.4 kJ/mol)

O=S(=O)(N[C@H]1CCCc2cnccc2C1)[C@H]1CCNCN1

| conformer | shape | ΔE (kJ/mol) |
| --- | --- | --- |
| 1 | O1-S2-N4-C5 148°; S2-N4-C5-C6 155°; O1-S2-C16-C17 58°; S2 on C16 equatorial | 0.0 |
| 2 | O1-S2-N4-C5 178°; S2-N4-C5-C6 112°; O1-S2-C16-C17 -72°; S2 on C16 equatorial | 1.2 |
| 3 | O1-S2-N4-C5 173°; S2-N4-C5-C6 143°; O1-S2-C16-C17 -69°; S2 on C16 axial | 9.7 |
| 4 | O1-S2-N4-C5 136°; S2-N4-C5-C6 161°; O1-S2-C16-C17 165°; S2 on C16 equatorial | 11.7 |
| 5 | O1-S2-N4-C5 -8°; S2-N4-C5-C6 83°; O1-S2-C16-C17 -53°; S2 on C16 equatorial | 11.9 |

O=S(=O)(N[C@H]1CCCc2cnccc2C1)[C@@H]1CCNCN1

| conformer | shape | ΔE (kJ/mol) |
| --- | --- | --- |
| 1 | O1-S2-N4-C5 15°; S2-N4-C5-C6 140°; O1-S2-C16-C17 74°; S2 on C16 equatorial | 0.0 |
| 2 | O1-S2-N4-C5 -139°; S2-N4-C5-C6 80°; O1-S2-C16-C17 -34°; S2 on C16 equatorial | 11.1 |
| 3 | O1-S2-N4-C5 4°; S2-N4-C5-C6 150°; O1-S2-C16-C17 -45°; S2 on C16 equatorial | 11.3 |
| 4 | O1-S2-N4-C5 14°; S2-N4-C5-C6 153°; O1-S2-C16-C17 -170°; S2 on C16 equatorial | 12.9 |
| 5 | O1-S2-N4-C5 -143°; S2-N4-C5-C6 163°; O1-S2-C16-C17 66°; S2 on C16 axial | 22.5 |

O=S(=O)(N[C@H]1CCCc2cnncc21)[C@H]1CC[C@H]2COCC[C@H]2S1

| conformer | shape | ΔE (kJ/mol) |
| --- | --- | --- |
| 1 | O1-S2-N4-C5 -149°; S2-N4-C5-C6 88°; O1-S2-C15-C16 -176° | 0.0 |
| 2 | O1-S2-N4-C5 38°; S2-N4-C5-C6 112°; O1-S2-C15-C16 75° | 7.3 |
| 3 | O1-S2-N4-C5 -150°; S2-N4-C5-C6 91°; O1-S2-C15-C16 -40° | 9.1 |
| 4 | O1-S2-N4-C5 154°; S2-N4-C5-C6 132°; O1-S2-C15-C16 52° | 13.3 |
| 5 | O1-S2-N4-C5 174°; S2-N4-C5-C6 107°; O1-S2-C15-C16 -65° | 14.5 |

O=S(=O)(N[C@H]1CCCc2cnncc21)[C@H]1CC[C@H]2COCC[C@@H]2S1

| conformer | shape | ΔE (kJ/mol) |
| --- | --- | --- |
| 1 | O1-S2-N4-C5 -17°; S2-N4-C5-C6 163°; O1-S2-C15-C16 164°; S2 on C15 axial; C19 on C18 equatorial; C22 on C23 equatorial; C17 on C18 equatorial; S24 on C23 equatorial | 0.0 |
| 2 | O1-S2-N4-C5 8°; S2-N4-C5-C6 -74°; O1-S2-C15-C16 -77°; S2 on C15 axial; C19 on C18 equatorial; C22 on C23 equatorial; C17 on C18 equatorial; S24 on C23 equatorial | 1.4 |
| 3 | O1-S2-N4-C5 -141°; S2-N4-C5-C6 78°; O1-S2-C15-C16 58° | 10.7 |
| 4 | O1-S2-N4-C5 -126°; S2-N4-C5-C6 159°; O1-S2-C15-C16 69° | 11.1 |
| 5 | O1-S2-N4-C5 145°; S2-N4-C5-C6 133°; O1-S2-C15-C16 49° | 11.2 |

O=S(=O)(N[C@H]1CCCc2ncnnc2C1)c1ccccc1O

| conformer | shape | ΔE (kJ/mol) |
| --- | --- | --- |
| 1 | O1-S2-N4-C5 172°; S2-N4-C5-C6 133°; O1-S2-C16-C17 -30°; C20-C21-O22-H38 170°; hydrogen bond O22-H···O3 1.78 Å | 0.0 |
| 2 | O1-S2-N4-C5 -54°; S2-N4-C5-C6 135°; O1-S2-C16-C17 19°; C20-C21-O22-H38 -165°; hydrogen bond O22-H···O3 1.83 Å | 0.1 |
| 3 | O1-S2-N4-C5 178°; S2-N4-C5-C6 136°; O1-S2-C16-C17 152°; C20-C21-O22-H38 -164°; hydrogen bond O22-H···O1 1.83 Å | 0.1 |
| 4 | O1-S2-N4-C5 70°; S2-N4-C5-C6 167°; O1-S2-C16-C17 -25°; C20-C21-O22-H38 167°; hydrogen bond O22-H···O3 1.81 Å | 1.5 |
| 5 | O1-S2-N4-C5 39°; S2-N4-C5-C6 151°; O1-S2-C16-C17 166°; C20-C21-O22-H38 -172°; hydrogen bond O22-H···O1 1.77 Å | 7.9 |

O=S(=O)(N[C@H]1CCN1)c1ccccc1

| conformer | shape | ΔE (kJ/mol) |
| --- | --- | --- |
| 1 | O1-S2-N4-C5 52°; S2-N4-C5-C6 85°; O1-S2-C9-C10 169° | 0.0 |
| 2 | O1-S2-N4-C5 -25°; S2-N4-C5-C6 82°; O1-S2-C9-C10 14° | 4.6 |
| 3 | O1-S2-N4-C5 177°; S2-N4-C5-C6 173°; O1-S2-C9-C10 -27° | 8.3 |
| 4 | O1-S2-N4-C5 3°; S2-N4-C5-C6 -175°; O1-S2-C9-C10 -118° | 11.1 |
| 5 | O1-S2-N4-C5 -161°; S2-N4-C5-C6 88°; O1-S2-C9-C10 -36° | 15.6 |